# Effects of one substituent, calculated (gas phase, 298.15 K, machine-learned potential, ±0.6 kcal/mol)

## Bond dissociation enthalpy

{"substituent": "chloro", "molecule": "O=S(=O)(NCO)c1cccc(Cl)c1", "product": "O=[S](=O)NCO + Clc1c[c]ccc1", "bond_dissociation_enthalpy_kcal_per_mol": 86.1}
{"substituent": "formyl", "molecule": "O=Cc1cccc(S(=O)(=O)NCO)c1", "product": "O=Cc1c[c]ccc1 + O=[S](=O)NCO", "bond_dissociation_enthalpy_kcal_per_mol": 86.1}
{"substituent": "hydroxy", "molecule": "O=S(=O)(NCO)c1cccc(O)c1", "product": "O=[S](=O)NCO + Oc1c[c]ccc1", "bond_dissociation_enthalpy_kcal_per_mol": 87.1}
{"substituent": "phenyl", "molecule": "O=S(=O)(NCO)c1cccc(-c2ccccc2)c1", "product": "O=[S](=O)NCO + [c]1cccc(-c2ccccc2)c1", "bond_dissociation_enthalpy_kcal_per_mol": 87.3}
{"substituent": "cyclopropyl", "molecule": "O=S(=O)(NCO)c1cccc(C2CC2)c1", "product": "O=[S](=O)NCO + [c]1cccc(C2CC2)c1", "bond_dissociation_enthalpy_kcal_per_mol": 87.4}
{"substituent": "aminomethyl", "molecule": "NCc1cccc(S(=O)(=O)NCO)c1", "product": "NCc1c[c]ccc1 + O=[S](=O)NCO", "bond_dissociation_enthalpy_kcal_per_mol": 87.6}
{"substituent": "isopropyl", "molecule": "CC(C)c1cccc(S(=O)(=O)NCO)c1", "product": "CC(C)c1c[c]ccc1 + O=[S](=O)NCO", "bond_dissociation_enthalpy_kcal_per_mol": 87.6}
{"substituent": "tert-butyl", "molecule": "CC(C)(C)c1cccc(S(=O)(=O)NCO)c1", "product": "CC(C)(C)c1c[c]ccc1 + O=[S](=O)NCO", "bond_dissociation_enthalpy_kcal_per_mol": 87.7}

{"substituent": "trimethylsilyl", "molecule": "C[Si](C)(C)C(Cl)CCS", "product": "C[Si](C)(C)[CH]Cl + [CH2]CS", "bond_dissociation_enthalpy_kcal_per_mol": 84.0}
{"substituent": "H", "molecule": "SCCCCl", "product": "[CH2]CS + [CH2]Cl", "bond_dissociation_enthalpy_kcal_per_mol": 88.4}
{"substituent": "benzyl", "molecule": "SCCC(Cl)Cc1ccccc1", "product": "[CH2]CS + Cl[CH]Cc1ccccc1", "bond_dissociation_enthalpy_kcal_per_mol": 88.7}
{"substituent": "propargyl", "molecule": "C#CCC(Cl)CCS", "product": "C#CC[CH]Cl + [CH2]CS", "bond_dissociation_enthalpy_kcal_per_mol": 89.1}
{"substituent": "cyanomethyl", "molecule": "N#CCC(Cl)CCS", "product": "N#CC[CH]Cl + [CH2]CS", "bond_dissociation_enthalpy_kcal_per_mol": 89.5}
{"substituent": "hydroxymethyl", "molecule": "OCC(Cl)CCS", "product": "OC[CH]Cl + [CH2]CS", "bond_dissociation_enthalpy_kcal_per_mol": 89.6}

## Hydrolysis of the C(=O)-O bond with O

{"substituent": "formyl", "molecule": "CC(=O)OC(CC=O)c1ccco1", "product": "CC(=O)O + O=CCC(O)c1ccco1", "reaction_enthalpy_kcal_per_mol": 1.8}
{"substituent": "chloro", "molecule": "CC(=O)OC(CCl)c1ccco1", "product": "CC(=O)O + OC(CCl)c1ccco1", "reaction_enthalpy_kcal_per_mol": 1.9}
{"substituent": "hydroxy", "molecule": "CC(=O)OC(CO)c1ccco1", "product": "CC(=O)O + OCC(O)c1ccco1", "reaction_enthalpy_kcal_per_mol": 2.3}
{"substituent": "cyano", "molecule": "CC(=O)OC(CC#N)c1ccco1", "product": "CC(=O)O + N#CCC(O)c1ccco1", "reaction_enthalpy_kcal_per_mol": 2.8}
{"substituent": "isopropenyl", "molecule": "C=C(C)CC(OC(C)=O)c1ccco1", "product": "C=C(C)CC(O)c1ccco1 + CC(=O)O", "reaction_enthalpy_kcal_per_mol": 3.1}
{"substituent": "H", "molecule": "CC(=O)OC(C)c1ccco1", "product": "CC(=O)O + CC(O)c1ccco1", "reaction_enthalpy_kcal_per_mol": 3.3}
{"substituent": "4-methylphenyl", "molecule": "CC(=O)OC(Cc1ccc(C)cc1)c1ccco1", "product": "CC(=O)O + Cc1ccc(CC(O)c2ccco2)cc1", "reaction_enthalpy_kcal_per_mol": 3.5}